**Bond dissociation enthalpies, calculated (gas phase, 298.15 K, from a machine-learned potential, ±2 kJ/mol)**

COC(=O)CC(=O)ON=CP(C)C

bond: radicals formed | bond dissociation enthalpy (kJ/mol)
C-O: [CH3] (methyl radical) + CP(C)C=NOC(=O)CC([O])=O | 371
C-O: C[O] (methoxy radical) + CP(C)C=NOC(=O)C[C]=O | 426
C-C: CO[C]=O + [CH2]C(=O)ON=CP(C)C | 373
C-C: [CH2]C(=O)OC + CP(C)C=NO[C]=O | 359
C-O: COC(=O)C[C]=O + CP(C)C=N[O] | 303
N-O: COC(=O)CC([O])=O + CP(C)C=[N] | 212
C-P: [CH]=NOC(=O)CC(=O)OC + C[P]C | 341
C-P: COC(=O)CC(=O)ON=C[P]C + [CH3] (methyl radical) | 297
C-H: [CH2]OC(=O)CC(=O)ON=CP(C)C + [H] (hydrogen atom) | 417
C-H: COC(=O)[CH]C(=O)ON=CP(C)C + [H] (hydrogen atom) | 409
C-H: COC(=O)CC(=O)ON=[C]P(C)C + [H] (hydrogen atom) | 421
C-H: [CH2]P(C)C=NOC(=O)CC(=O)OC + [H] (hydrogen atom) | 413

O=C(O)Cc1cc(=O)c2ccccc2o1

C-O: O=[C]Cc1cc(=O)c2ccccc2o1 + [OH] (hydroxyl radical) | 457
C-C: O=[C]O + [CH2]c1cc(=O)c2ccccc2o1 | 330
C-C: [CH2]C(=O)O + O=c1c[c]oc2ccccc12 | 418
O-H: [O]C(=O)Cc1cc(=O)c2ccccc2o1 + [H] (hydrogen atom) | 462
C-H: O=C(O)[CH]c1cc(=O)c2ccccc2o1 + [H] (hydrogen atom) | 360
C-H: O=C(O)Cc1[c]c(=O)c2ccccc2o1 + [H] (hydrogen atom) | 488
C-H: O=C(O)Cc1cc(=O)c2[c]cccc2o1 + [H] (hydrogen atom) | 483
C-H: O=C(O)Cc1cc(=O)c2c[c]ccc2o1 + [H] (hydrogen atom) | 475
C-H: O=C(O)Cc1cc(=O)c2cc[c]cc2o1 + [H] (hydrogen atom) | 473
C-H: O=C(O)Cc1cc(=O)c2ccc[c]c2o1 + [H] (hydrogen atom) | 482

CS(=O)(=O)N1CCOC(C2CC2)C1

C-S: [CH3] (methyl radical) + O=[S](=O)N1CCOC(C2CC2)C1 | 309
N-S: C[S](=O)=O + C1COC(C2CC2)C[N]1 | 301
C-C: CS(=O)(=O)N1C[CH]OCC1 + [CH]1CC1 | 415
C-H: [CH2]S(=O)(=O)N1CCOC(C2CC2)C1 + [H] (hydrogen atom) | 433
C-H: CS(=O)(=O)N1[CH]COC(C2CC2)C1 + [H] (hydrogen atom) | 400
C-H: CS(=O)(=O)N1C[CH]OC(C2CC2)C1 + [H] (hydrogen atom) | 409
C-H: CS(=O)(=O)N1CCO[C](C2CC2)C1 + [H] (hydrogen atom) | 404
C-H: CS(=O)(=O)N1CCOC([C]2CC2)C1 + [H] (hydrogen atom) | 451
C-H: CS(=O)(=O)N1CCOC(C2[CH]C2)C1 + [H] (hydrogen atom) | 457
C-H: CS(=O)(=O)N1[CH]C(C2CC2)OCC1 + [H] (hydrogen atom) | 400

OCc1cnccc1O

C-O: [OH] (hydroxyl radical) + [CH2]c1cnccc1O | 351
C-C: [CH2]O + Oc1[c]cncc1 | 431
C-O: OCc1[c]ccnc1 + [OH] (hydroxyl radical) | 484
O-H: [O]Cc1cnccc1O + [H] (hydrogen atom) | 441
C-H: O[CH]c1cnccc1O + [H] (hydrogen atom) | 355
C-H: OCc1[c]nccc1O + [H] (hydrogen atom) | 443
C-H: OCc1cn[c]cc1O + [H] (hydrogen atom) | 451
C-H: OCc1cnc[c]c1O + [H] (hydrogen atom) | 482
O-H: [O]c1ccncc1CO + [H] (hydrogen atom) | 394

C#CCCCC#N

C-C: [C]#C + [CH2]CCC#N | 526
C-C: C#C[CH2] + [CH2]CC#N | 336
C-C: C#CC[CH2] + [CH2]C#N | 354
C-C: C#CCC[CH2] + [C]#N | 509
C-H: [C]#CCCCC#N + [H] (hydrogen atom) | 558
C-H: C#C[CH]CCC#N + [H] (hydrogen atom) | 375
C-H: C#CC[CH]CC#N + [H] (hydrogen atom) | 426
C-H: C#CCC[CH]C#N + [H] (hydrogen atom) | 392

C=CCC(=O)CC(N)=O

C-C: [CH]=C (vinyl radical) + [CH2]C(=O)CC(N)=O | 393
C-C: [CH2]C=C (allyl radical) + NC(=O)C[C]=O | 294
C-C: C=CC[C]=O + [CH2]C(N)=O | 340
C-C: [CH2]C(=O)CC=C + N[C]=O | 344
C-N: C=CCC(=O)C[C]=O + [NH2] (amino radical) | 422
C-H: [CH]=CCC(=O)CC(N)=O + [H] (hydrogen atom) | 465
C-H: C=[C]CC(=O)CC(N)=O + [H] (hydrogen atom) | 456
C-H: C=C[CH]C(=O)CC(N)=O + [H] (hydrogen atom) | 335
C-H: C=CCC(=O)[CH]C(N)=O + [H] (hydrogen atom) | 381
N-H: C=CCC(=O)CC([NH])=O + [H] (hydrogen atom) | 479